Vibrations, calculated (gas phase, harmonic):

CC(=O)OCS(=O)(=O)NCBr, C4H8BrNO4S

Harmonic vibrations (cm^-1): 19, 43, 55, 87, 96, 116, 169, 227, 245, 262, 307, 348, 445, 482, 509, 531, 548, 595, 605, 653, 759, 837, 925, 957, 963, 1011, 1072, 1105, 1144, 1195, 1231, 1236, 1262, 1292, 1352, 1412, 1416, 1464, 1474, 1481, 1488, 1496, 1821, 3066, 3079, 3134, 3144, 3152, 3185, 3214, 3594
Zero-point energy: 360.7 kJ/mol
Entropy at 298.15 K (vibrations below 60 cm^-1 counted as 60): 478.1 J/(mol K)
Rotational constants (GHz): 0.694, 0.658, 0.395

CC(=O)OCS(=O)(=O)NCC(=O)O, C5H9NO6S

Harmonic vibrations (cm^-1): 27, 32, 46, 53, 68, 95, 109, 163, 214, 247, 296, 312, 348, 365, 416, 483, 508, 523, 549, 592, 608, 634, 655, 656, 790, 843, 890, 952, 987, 1021, 1039, 1070, 1104, 1156, 1183, 1197, 1239, 1259, 1273, 1307, 1352, 1367, 1409, 1418, 1459, 1475, 1480, 1488, 1505, 1824, 1834, 3061, 3065, 3095, 3104, 3143, 3175, 3185, 3536, 3771
Zero-point energy: 425.0 kJ/mol
Entropy at 298.15 K (vibrations below 60 cm^-1 counted as 60): 506.4 J/(mol K)
Rotational constants (GHz): 1.074, 0.430, 0.338